## Bond lengths and angles, calculated (gas phase, atoms numbered as in the SMILES, hydrogens last)

### CC(C)NC(=O)NCO

bond	length (Å)
C1-C2	1.522
C2-C3	1.518
C2-N4	1.458
N4-C5	1.364
C5=O6	1.223
C5-N7	1.385
N7-C8	1.445
C8-O9	1.405
C1-H10	1.088
C1-H11	1.090
C1-H12	1.091
C2-H13	1.089
C3-H14	1.088
C3-H15	1.092
C3-H16	1.089
N4-H17	1.007
N7-H18	1.007
C8-H19	1.088
C8-H20	1.086
O9-H21	0.963

angle	value (degrees)
C1-C2-C3	112.0
C1-C2-N4	111.7
C3-C2-N4	108.6
C2-N4-C5	120.2
N4-C5-O6	123.4
N4-C5-N7	114.8
O6-C5-N7	121.8
C5-N7-C8	115.6
N7-C8-O9	113.8

### CO[C@H]1C(=O)OC[C@H]1O

bond	length (Å)
C1-O2	1.423
O2-C3	1.393
C3-C4	1.531
C4=O5	1.195
C4-O6	1.350
O6-C7	1.441
C7-C8	1.518
C8-O9	1.408
C8-C3	1.519
C1-H10	1.085
C1-H11	1.093
C1-H12	1.087
C3-H13	1.099
C7-H14	1.085
C7-H15	1.090
C8-H16	1.091
O9-H17	0.963

angle	value (degrees)
C1-O2-C3	113.8
O2-C3-C4	114.8
O2-C3-C8	110.5
C4-C3-C8	101.9
C3-C4-O5	128.0
C3-C4-O6	108.6
O5-C4-O6	123.3
C4-O6-C7	110.3
O6-C7-C8	105.9
C7-C8-O9	108.4
C7-C8-C3	101.0
O9-C8-C3	110.3

### CO[C@H]1C(=O)OC[C@@H]1O

bond	length (Å)
C1-O2	1.422
O2-C3	1.393
C3-C4	1.529
C4=O5	1.194
C4-O6	1.356
O6-C7	1.439
C7-C8	1.519
C8-O9	1.405
C8-C3	1.512
C1-H10	1.093
C1-H11	1.085
C1-H12	1.088
C3-H13	1.100
C7-H14	1.090
C7-H15	1.085
C8-H16	1.094
O9-H17	0.960

angle	value (degrees)
C1-O2-C3	113.2
O2-C3-C4	115.1
O2-C3-C8	111.6
C4-C3-C8	101.7
C3-C4-O5	128.5
C3-C4-O6	108.6
O5-C4-O6	122.9
C4-O6-C7	110.2
O6-C7-C8	105.0
C7-C8-O9	109.6
C7-C8-C3	101.2
O9-C8-C3	115.4

### C=C/C=C(/C(=O)C1CC1)c1ccc(N)cc1

bond	length (Å)
C1=C2	1.341
C2-C3	1.448
C3=C4	1.350
C4-C5	1.500
C5=O6	1.219
C5-C7	1.485
C7-C8	1.517
C8-C9	1.485
C4-C10	1.479
C10:C11	1.396
C11:C12	1.388
C12:C13	1.396
C13-N14	1.395
C13:C15	1.397
C15:C16	1.386
C9-C7	1.513
C16:C10	1.398
C1-H17	1.082
C1-H18	1.080
C2-H19	1.083
C3-H20	1.084
C7-H21	1.078
C8-H22	1.079
C8-H23	1.079
C9-H24	1.079
C9-H25	1.079
C11-H26	1.082
C12-H27	1.083
N14-H28	1.006
N14-H29	1.006
C15-H30	1.082
C16-H31	1.083

angle	value (degrees)
C1-C2-C3	122.2
C2-C3-C4	126.1
C3-C4-C5	116.7
C3-C4-C10	123.9
C5-C4-C10	119.4
C4-C5-O6	121.2
C4-C5-C7	118.1
O6-C5-C7	120.8
C5-C7-C8	116.3
C5-C7-C9	116.2
C8-C7-C9	58.7
C7-C8-C9	60.5
C8-C9-C7	60.8
C4-C10-C11	121.7

### C=C/C=C(\C(=O)C1CC1)c1ccc(N)cc1

bond	length (Å)
C1=C2	1.341
C2-C3	1.450
C3=C4	1.352
C4-C5	1.498
C5=O6	1.218
C5-C7	1.487
C7-C8	1.516
C8-C9	1.486
C4-C10	1.476
C10:C11	1.398
C11:C12	1.386
C12:C13	1.397
C13-N14	1.395
C13:C15	1.396
C15:C16	1.386
C9-C7	1.512
C16:C10	1.398
C1-H17	1.082
C1-H18	1.080
C2-H19	1.080
C3-H20	1.086
C7-H21	1.078
C8-H22	1.079
C8-H23	1.080
C9-H24	1.079
C9-H25	1.079
C11-H26	1.082
C12-H27	1.082
N14-H28	1.006
N14-H29	1.006
C15-H30	1.082
C16-H31	1.083

angle	value (degrees)
C1-C2-C3	121.4
C2-C3-C4	127.4
C3-C4-C5	121.0
C3-C4-C10	121.5
C5-C4-C10	117.5
C4-C5-O6	122.2
C4-C5-C7	116.8
O6-C5-C7	121.0
C5-C7-C8	116.6
C5-C7-C9	116.4
C8-C7-C9	58.8
C7-C8-C9	60.5
C8-C9-C7	60.7
C4-C10-C11	121.9

### CN[C@]12CCC[C@H](C(=O)Nc3ncc[nH]3)[C@H]1COCC2

bond	length (Å)
C1-N2	1.457
N2-C3	1.472
C3-C4	1.531
C4-C5	1.523
C5-C6	1.520
C6-C7	1.526
C7-C8	1.512
C8=O9	1.225
C8-N10	1.362
N10-C11	1.389
C11:N12	1.308
N12:C13	1.381
C13:C14	1.364
C14:N15	1.380
C7-C16	1.540
C16-C17	1.527
C17-O18	1.418
O18-C19	1.419
C19-C20	1.521
C16-C3	1.545
C20-C3	1.541
N15:C11	1.350
C1-H21	1.088
C1-H22	1.096
C1-H23	1.088
N2-H24	1.009
C4-H25	1.092
C4-H26	1.094
C5-H27	1.093
C5-H28	1.090
C6-H29	1.092
C6-H30	1.092
C7-H31	1.092
N10-H32	1.006
C13-H33	1.075
C14-H34	1.073
N15-H35	1.008
C16-H36	1.093
C17-H37	1.096
C17-H38	1.089
C19-H39	1.088
C19-H40	1.098
C20-H41	1.091
C20-H42	1.092

angle	value (degrees)
C1-N2-C3	116.7
N2-C3-C4	107.5
N2-C3-C16	106.5
N2-C3-C20	112.7
C4-C3-C16	110.5
C4-C3-C20	111.1
C16-C3-C20	108.5
C3-C4-C5	114.2
C4-C5-C6	111.0
C5-C6-C7	110.1
C6-C7-C8	109.7
C6-C7-C16	111.3
C8-C7-C16	109.2
C7-C8-O9	122.3